# Bonds broken and formed, computed (gas phase, 298.15 K, bond dissociation enthalpies in kcal/mol, from a machine-learned potential, ±0.6 kcal/mol)

C=CCC(C=C)CC(C=C)B(O)O + chlorine (ClCl) → hydrogen chloride (Cl) + C=CCC(Cl)(C=C)CC(C=C)B(O)O; broken H-C in C=CCC(C=C)CC(C=C)B(O)O 85.0, Cl-Cl in chlorine (ClCl) 57.8; formed H-Cl in hydrogen chloride (Cl) 103.0, C-Cl in C=CCC(Cl)(C=C)CC(C=C)B(O)O 69.7; ΔH 142.8 - 172.7 = -29.9 kcal/mol